Electron affinities of radicals, computed (isolated molecules, 298.15 K, ±2 kJ/mol)

radical: anion; electron affinity (kJ/mol)
- O=C1[C](c2ccco2)CCC1CCl: O=C1[C-](c2ccco2)CCC1CCl; 201